# Computed geometry of Cc1ccc([C@@H](O)[C@H](O)C[C@H]2CO2)cc1, C12H16O3 (isolated molecules, Å, at the energy minimum)

Rotational constants (GHz): 1.061, 0.308, 0.264

31
C12H16O3
H -1.6297 -1.9576 -2.1349
O 0.3506 2.7532 -1.0814
C -2.3583 -1.2682 -1.7219
H -4.4525 -1.2261 -1.0599
H -0.2724 3.0391 -1.7577
C 1.3595 -0.1678 2.4829
H -1.2367 -0.8250 0.0220
C 3.6196 -1.2508 2.7571
H -0.2087 0.3193 -1.9948
C 2.6019 -0.4988 1.9466
H 3.1402 -1.8988 3.4887
H -2.4407 1.1029 -2.6396
C 0.4357 0.5641 1.7440
C 2.8915 -0.0775 0.6480
H 2.2151 0.9856 -1.0921
C 1.9700 0.6495 -0.0944
C -3.7652 -1.6541 -1.7781
O -1.7878 1.6444 -2.1827
H -2.6656 0.1968 -0.1944
H 4.2534 -1.8640 2.1190
C -0.9867 0.7880 -1.3780
H 1.1142 -0.4784 3.4906
H -1.0658 2.1193 0.2859
H 3.8536 -0.3204 0.2148
C 0.7270 0.9746 0.4467
H -4.0452 -2.6098 -2.1993
H -0.5201 0.8213 2.1836
O -3.2354 -0.7228 -2.7296
C -0.2932 1.7089 -0.3763
H 4.2670 -0.5607 3.2996
C -1.8352 -0.2860 -0.7143